# Calculated vibrations (gas phase, harmonic)

## COC/N=C/C1CCC1, C7H13NO

Frequencies (harmonic, cm-1): 34, 79, 94, 112, 165, 173, 214, 334, 384, 425, 515, 610, 690, 777, 799, 904, 938, 943, 956, 972, 983, 1014, 1075, 1111, 1124, 1148, 1184, 1190, 1208, 1230, 1238, 1255, 1260, 1275, 1281, 1319, 1377, 1394, 1420, 1476, 1486, 1492, 1495, 1507, 1519, 1523, 1723, 2982, 2985, 3009, 3044, 3049, 3064, 3068, 3081, 3090, 3120, 3131, 3144, 3149
Zero-point energy: 510 kJ/mol
Entropy at 298.15 K (vibrations below 60 cm^-1 counted as 60): 412.4 J/(mol K)
Rotational constants (GHz): 3.852, 0.705, 0.661

## COC/N=C\C1CCC1, C7H13NO

Frequencies (harmonic, cm-1): 38, 41, 109, 129, 162, 201, 259, 312, 378, 483, 507, 612, 686, 775, 804, 867, 910, 943, 965, 969, 987, 1000, 1066, 1088, 1120, 1151, 1183, 1188, 1212, 1233, 1243, 1251, 1261, 1276, 1283, 1327, 1346, 1405, 1413, 1471, 1485, 1486, 1492, 1496, 1518, 1524, 1698, 2968, 3000, 3042, 3057, 3060, 3063, 3072, 3086, 3087, 3119, 3123, 3138, 3147
Zero-point energy: 510 kJ/mol
Entropy at 298.15 K (vibrations below 60 cm^-1 counted as 60): 409.1 J/(mol K)
Rotational constants (GHz): 4.717, 0.709, 0.663

## COC/N=C/N(C)C, C5H12N2O

Frequencies (harmonic, cm-1): 44, 88, 104, 128, 156, 194, 217, 233, 325, 362, 403, 474, 524, 664, 893, 960, 994, 1064, 1090, 1111, 1131, 1133, 1177, 1182, 1188, 1227, 1301, 1320, 1403, 1413, 1442, 1446, 1473, 1475, 1490, 1494, 1497, 1512, 1517, 1523, 1542, 1714, 2978, 3002, 3003, 3011, 3027, 3035, 3084, 3085, 3097, 3132, 3142, 3161
Zero-point energy: 463 kJ/mol
Entropy at 298.15 K (vibrations below 60 cm^-1 counted as 60): 411.2 J/(mol K)
Rotational constants (GHz): 4.960, 0.892, 0.813

## COC/N=C\c1ccc([N+](=O)[O-])cc1, C9H10N2O3

Frequencies (harmonic, cm-1): 26, 50, 67, 81, 126, 147, 177, 199, 253, 296, 325, 370, 418, 445, 488, 528, 544, 616, 640, 693, 726, 761, 825, 854, 864, 878, 933, 980, 984, 992, 1000, 1034, 1099, 1124, 1134, 1182, 1186, 1202, 1217, 1232, 1322, 1333, 1344, 1386, 1408, 1411, 1452, 1472, 1492, 1497, 1524, 1533, 1587, 1648, 1651, 1696, 2965, 3005, 3069, 3091, 3094, 3152, 3189, 3220, 3237, 3237
Zero-point energy: 489 kJ/mol
Entropy at 298.15 K (vibrations below 60 cm^-1 counted as 60): 475.4 J/(mol K)
Rotational constants (GHz): 2.118, 0.266, 0.245

## COC/N=C/c1ccncc1, C8H10N2O

Frequencies (harmonic, cm-1): 44, 73, 110, 135, 159, 221, 253, 296, 385, 408, 425, 530, 561, 675, 693, 750, 828, 885, 894, 952, 979, 993, 1006, 1009, 1017, 1084, 1089, 1102, 1157, 1187, 1229, 1231, 1251, 1265, 1334, 1350, 1378, 1411, 1442, 1476, 1496, 1503, 1519, 1530, 1608, 1647, 1705, 3013, 3026, 3073, 3075, 3099, 3146, 3172, 3178, 3191, 3217
Zero-point energy: 451 kJ/mol
Entropy at 298.15 K (vibrations below 60 cm^-1 counted as 60): 419.3 J/(mol K)
Rotational constants (GHz): 3.332, 0.499, 0.451

## COC/N=C\c1ccncc1, C8H10N2O

Frequencies (harmonic, cm-1): 32, 75, 110, 138, 184, 195, 252, 338, 384, 426, 453, 526, 592, 672, 708, 752, 809, 852, 888, 930, 982, 983, 989, 1006, 1009, 1091, 1098, 1110, 1183, 1187, 1219, 1232, 1245, 1265, 1332, 1355, 1410, 1420, 1447, 1472, 1492, 1497, 1524, 1529, 1602, 1643, 1697, 2968, 3004, 3075, 3090, 3096, 3152, 3176, 3179, 3195, 3221
Zero-point energy: 452 kJ/mol
Entropy at 298.15 K (vibrations below 60 cm^-1 counted as 60): 417.0 J/(mol K)
Rotational constants (GHz): 3.305, 0.513, 0.467